## Computed bond lengths and angles (isolated molecules, atoms numbered as in the SMILES, hydrogens last)

### c1cc(C2CC2)[nH]c1C1CCC1

bond: length (Å)
- C1:C2: 1.423
- C2:C3: 1.374
- C3-C4: 1.473
- C4-C5: 1.500
- C5-C6: 1.501
- C3:N7: 1.375
- N7:C8: 1.374
- C8-C9: 1.480
- C9-C10: 1.553
- C10-C11: 1.543
- C11-C12: 1.543
- C8:C1: 1.375
- C12-C9: 1.551
- C6-C4: 1.512

angle: value (degrees)
- C2-C1-C8: 107.9
- C1-C2-C3: 107.6
- C2-C3-C4: 131.7
- C2-C3-N7: 107.1
- C4-C3-N7: 121.3
- C3-C4-C5: 118.9
- C3-C4-C6: 119.5
- C5-C4-C6: 59.8
- C4-C5-C6: 60.5
- C5-C6-C4: 59.7
- C3-N7-C8: 110.6
- N7-C8-C9: 122.3
- N7-C8-C1: 106.9
- C9-C8-C1: 130.8

### c1cc[nH]c1

bond: length (Å)
- C1:C2: 1.422
- C2:C3: 1.373
- C3:N4: 1.369
- N4:C5: 1.369
- C5:C1: 1.373

angle: value (degrees)
- C2-C1-C5: 107.3
- C1-C2-C3: 107.3
- C2-C3-N4: 107.8
- C3-N4-C5: 109.8
- N4-C5-C1: 107.8

### c1ccc(-c2ccc(C3CCC3)[nH]2)cc1

bond: length (Å)
- C1:C2: 1.392
- C2:C3: 1.387
- C3:C4: 1.399
- C4-C5: 1.459
- C5:C6: 1.379
- C6:C7: 1.419
- C7:C8: 1.377
- C8-C9: 1.480
- C9-C10: 1.553
- C10-C11: 1.543
- C11-C12: 1.543
- C8:N13: 1.372
- C4:C14: 1.399
- C14:C15: 1.390
- C15:C1: 1.390
- N13:C5: 1.375
- C12-C9: 1.551

angle: value (degrees)
- C2-C1-C15: 119.4
- C1-C2-C3: 120.4
- C2-C3-C4: 120.7
- C3-C4-C5: 120.2
- C3-C4-C14: 118.4
- C5-C4-C14: 121.4
- C4-C5-C6: 131.1
- C4-C5-N13: 122.0
- C6-C5-N13: 106.9
- C5-C6-C7: 107.6
- C6-C7-C8: 107.9
- C7-C8-C9: 131.1
- C7-C8-N13: 106.9
- C9-C8-N13: 122.0

### c1ccc(-c2ccc[nH]2)cc1

bond: length (Å)
- C1:C2: 1.390
- C2:C3: 1.390
- C3:C4: 1.398
- C4-C5: 1.460
- C5:C6: 1.380
- C6:C7: 1.419
- C7:C8: 1.374
- C8:N9: 1.368
- C4:C10: 1.399
- C10:C11: 1.387
- C11:C1: 1.392
- N9:C5: 1.373

angle: value (degrees)
- C2-C1-C11: 119.4
- C1-C2-C3: 120.3
- C2-C3-C4: 120.8
- C3-C4-C5: 121.5
- C3-C4-C10: 118.5
- C5-C4-C10: 120.1
- C4-C5-C6: 130.8
- C4-C5-N9: 122.2
- C6-C5-N9: 107.0
- C5-C6-C7: 107.8
- C6-C7-C8: 107.3
- C7-C8-N9: 107.8
- C8-N9-C5: 110.2
- C4-C10-C11: 120.7